# Calculated conformers of COC/C=C\C(=O)OCc1ccc(C)cc1 (isolated molecules, atoms numbered as in the SMILES, hydrogens last, ±0.1 kcal/mol)

{"conformer": "1", "shape": "C1-O2-C3-C4 -180°; O2-C3-C4-C5 180°; C4-C5-C6-O7 0°; C5-C6-O8-C9 180°; C6-O8-C9-C10 -178°", "energy_above_the_lowest_kcal_per_mol": 0.00}
{"conformer": "2", "shape": "C1-O2-C3-C4 -76°; O2-C3-C4-C5 171°; C4-C5-C6-O7 3°; C5-C6-O8-C9 -178°; C6-O8-C9-C10 83°", "energy_above_the_lowest_kcal_per_mol": 0.44}
{"conformer": "3", "shape": "C1-O2-C3-C4 75°; O2-C3-C4-C5 -166°; C4-C5-C6-O7 -8°; C5-C6-O8-C9 177°; C6-O8-C9-C10 -87°", "energy_above_the_lowest_kcal_per_mol": 0.45}
{"conformer": "4", "shape": "C1-O2-C3-C4 -75°; O2-C3-C4-C5 164°; C4-C5-C6-O7 8°; C5-C6-O8-C9 -178°; C6-O8-C9-C10 86°", "energy_above_the_lowest_kcal_per_mol": 0.46}
{"conformer": "5", "shape": "C1-O2-C3-C4 178°; O2-C3-C4-C5 -179°; C4-C5-C6-O7 178°; C5-C6-O8-C9 180°; C6-O8-C9-C10 175°", "energy_above_the_lowest_kcal_per_mol": 0.82}